Bond dissociation enthalpies, computed (gas phase, 298.15 K, machine-learned potential, ±1.9 kJ/mol):

C[Si](C)(C)c1ccc(C2CC2)cc1

bond	radicals formed	bond dissociation enthalpy (kJ/mol)
C-C	C[Si](C)(C)c1cc[c]cc1 + [CH]1CC1	470.7
C-H	C[Si](C)(C)c1c[c]c(C2CC2)cc1 + hydrogen atom, [H]	466.7
C-H	C[Si](C)(C)c1[c]cc(C2CC2)cc1 + hydrogen atom, [H]	463.6
C-H	C[Si](C)(C)c1ccc(C2[CH]C2)cc1 + hydrogen atom, [H]	452.6
C-Si	C[Si](C)C + [c]1ccc(C2CC2)cc1	433.5
C-H	[CH2][Si](C)(C)c1ccc(C2CC2)cc1 + hydrogen atom, [H]	423.9
C-H	C[Si](C)(C)c1ccc([C]2CC2)cc1 + hydrogen atom, [H]	407.6
C-Si	methyl radical, [CH3] + C[Si](C)c1ccc(C2CC2)cc1	381.9

CS(=O)C1=NNCC1

bond	radicals formed	bond dissociation enthalpy (kJ/mol)
C-H	[CH2]S(=O)C1=NNCC1 + hydrogen atom, [H]	424.6
C-H	CS(=O)C1=NN[CH]C1 + hydrogen atom, [H]	377.8
N-H	CS(=O)C1=N[N]CC1 + hydrogen atom, [H]	363.8
C-H	CS(=O)C1=NNC[CH]1 + hydrogen atom, [H]	341.4
C-S	C[S]=O + [C]1=NNCC1	269.8
C-S	methyl radical, [CH3] + O=[S]C1=NNCC1	208.5

(4-pyridyl)acetylene, C#Cc1ccncc1

bond	radicals formed	bond dissociation enthalpy (kJ/mol)
C-C	[C]#C + [c]1ccncc1	578.9
C-H	[C]#Cc1ccncc1 + hydrogen atom, [H]	556.0
C-H	C#Cc1[c]cncc1 + hydrogen atom, [H]	479.0
C-H	C#Cc1c[c]ncc1 + hydrogen atom, [H]	450.3

CC(=O)c1cc(C(N)=O)cc(-c2ccccc2)c1

bond	radicals formed	bond dissociation enthalpy (kJ/mol)
C-C	CC(=O)c1c[c]cc(C(N)=O)c1 + phenyl radical, [c]1ccccc1	496.3
C-H	CC(=O)c1cc(C(N)=O)cc(-c2cc[c]cc2)c1 + hydrogen atom, [H]	473.1
C-H	CC(=O)c1cc(C(N)=O)cc(-c2[c]cccc2)c1 + hydrogen atom, [H]	472.8
C-H	CC(=O)c1cc(C(N)=O)cc(-c2c[c]ccc2)c1 + hydrogen atom, [H]	472.1
C-H	CC(=O)c1[c]c(-c2ccccc2)cc(C(N)=O)c1 + hydrogen atom, [H]	468.1
C-H	CC(=O)c1[c]c(C(N)=O)cc(-c2ccccc2)c1 + hydrogen atom, [H]	465.0
C-H	CC(=O)c1cc(C(N)=O)[c]c(-c2ccccc2)c1 + hydrogen atom, [H]	464.5
N-H	CC(=O)c1cc(C([NH])=O)cc(-c2ccccc2)c1 + hydrogen atom, [H]	463.7
C-C	CC(=O)c1c[c]cc(-c2ccccc2)c1 + N[C]=O	422.6
C-N	CC(=O)c1cc([C]=O)cc(-c2ccccc2)c1 + amino radical, [NH2]	413.2
C-C	acetyl radical, C[C]=O + NC(=O)c1c[c]cc(-c2ccccc2)c1	411.7
C-H	[CH2]C(=O)c1cc(C(N)=O)cc(-c2ccccc2)c1 + hydrogen atom, [H]	405.2
C-C	methyl radical, [CH3] + NC(=O)c1cc([C]=O)cc(-c2ccccc2)c1	358.2

C1NCC2CCC2O1

bond	radicals formed	bond dissociation enthalpy (kJ/mol)
C-H	[CH]1CC2CNCOC12 + hydrogen atom, [H]	424.6
C-H	[CH]1CC2OCNCC12 + hydrogen atom, [H]	423.9
C-H	C1NC[C]2CCC2O1 + hydrogen atom, [H]	421.5
N-H	C1[N]CC2CCC2O1 + hydrogen atom, [H]	414.3
C-H	C1NCC2CC[C]2O1 + hydrogen atom, [H]	408.2
C-H	[CH]1NCC2CCC2O1 + hydrogen atom, [H]	398.3
C-H	[CH]1NCOC2CCC12 + hydrogen atom, [H]	390.8

CC(C)(C)C(C[SiH3])=NO

bond	radicals formed	bond dissociation enthalpy (kJ/mol)
C-H	[CH2]C(C)(C)C(C[SiH3])=NO + hydrogen atom, [H]	427.4
C-C	CC(C)(C)[C]=NO + [CH2][SiH3]	394.7
Si-H	CC(C)(C)C(C[SiH2])=NO + hydrogen atom, [H]	386.7
C-C	tert-butyl radical, C[C](C)C + ON=[C]C[SiH3]	386.6
C-H	CC(C)(C)C([CH][SiH3])=NO + hydrogen atom, [H]	379.3
O-H	CC(C)(C)C(C[SiH3])=N[O] + hydrogen atom, [H]	356.9
C-Si	[CH2]C(=NO)C(C)(C)C + [SiH3]	319.9
C-C	methyl radical, [CH3] + C[C](C)C(C[SiH3])=NO	314.4
N-O	CC(C)(C)C(=[N])C[SiH3] + hydroxyl radical, [OH]	263.9

NNc1csnn1

bond	radicals formed	bond dissociation enthalpy (kJ/mol)
C-H	NNc1[c]snn1 + hydrogen atom, [H]	471.5
C-N	[NH]N + [c]1csnn1	370.5
N-H	[NH]Nc1csnn1 + hydrogen atom, [H]	336.8
N-H	N[N]c1csnn1 + hydrogen atom, [H]	326.5
N-N	amino radical, [NH2] + [NH]c1csnn1	227.0